**Computed isomers of C9H12OS (gas phase, 298.15 K, ±0.2 kcal/mol)**

isomer: relative enthalpy (kcal/mol)
C#CC[C@@H](C=C)O/C=C/SC: 0.4
C#CC[C@@H](C=C)O/C=C\SC: 0.0